**Reaction enthalpies from bond strengths, calculated (isolated molecules, 298.15 K, bond dissociation enthalpies in kJ/mol, ±2 kJ/mol)**

CC(=O)C1CCCC1N + [H][H] → N + CC(=O)C1CCCC1: ΔH -64.2 kJ/mol
  broken: N-C in CC(=O)C1CCCC1N 354.7, H-H in [H][H] 435.4
  formed: N-H in N 448.6, C-H in CC(=O)C1CCCC1 405.7